**Conformers, calculated (gas phase, atoms numbered as in the SMILES, hydrogens last, ±0.1 kcal/mol)**

O=[N+]([O-])CBC(F)F:

conformer: shape | ΔE (kcal/mol)
- 1: O1-N2-C4-B5 90°; N2-C4-B5-C6 -179°; C4-B5-C6-F7 -3° | 0.00
- 2: O1-N2-C4-B5 91°; N2-C4-B5-C6 -180°; C4-B5-C6-F7 58° | 0.60
- 3: O1-N2-C4-B5 -120°; N2-C4-B5-C6 1°; C4-B5-C6-F7 -180° | 0.61
- 4: O1-N2-C4-B5 -89°; N2-C4-B5-C6 1°; C4-B5-C6-F7 -59° | 3.26

O=[N+]([O-])CBC1CC1:

- 1: O1-N2-C4-B5 88°; N2-C4-B5-C6 0°; C4-B5-C6-C7 -154° | 0.00
- 2: O1-N2-C4-B5 89°; N2-C4-B5-C6 -179°; C4-B5-C6-C7 150° | 1.12
- 3: O1-N2-C4-B5 91°; N2-C4-B5-C6 164°; C4-B5-C6-C7 15° | 2.33

O=[N+]([O-])CBF:

- 1: O1-N2-C4-B5 91°; N2-C4-B5-F6 180° | 0.00
- 2: O1-N2-C4-B5 89°; N2-C4-B5-F6 0° | 0.32

O=[N+]([O-])CBO:

- 1: O1-N2-C4-B5 131°; N2-C4-B5-O6 21°; C4-B5-O6-H10 2°; hydrogen bond O6-H···O3 1.94 Å | 0.00
- 2: O1-N2-C4-B5 -90°; N2-C4-B5-O6 -179°; C4-B5-O6-H10 180° | 2.37
- 3: O1-N2-C4-B5 89°; N2-C4-B5-O6 -1°; C4-B5-O6-H10 -180° | 2.47

O=[N+]([O-])CBc1ccco1:

- 1: O1-N2-C4-B5 -88°; N2-C4-B5-C6 0°; C4-B5-C6-C7 1° | 0.00
- 2: O1-N2-C4-B5 -90°; N2-C4-B5-C6 -179°; C4-B5-C6-C7 -180° | 0.31
- 3: O1-N2-C4-B5 -90°; N2-C4-B5-C6 0°; C4-B5-C6-C7 180° | 0.53
- 4: O1-N2-C4-B5 90°; N2-C4-B5-C6 180°; C4-B5-C6-C7 0° | 1.83
- 5: O1-N2-C4-B5 -85°; N2-C4-B5-C6 -171°; C4-B5-C6-C7 3° | 1.85

O=[N+]([O-])CBc1ccncc1:

- 1: O1-N2-C4-B5 -89°; N2-C4-B5-C6 0°; C4-B5-C6-C7 1° | 0.00
- 2: O1-N2-C4-B5 -93°; N2-C4-B5-C6 180°; C4-B5-C6-C7 -180° | 0.18